Computed reaction thermochemistry (gas phase, 298.15 K, ±0.03 eV)

reaction: type, ΔH (eV)
CCC1CCN(NC(C)=O)C(=O)C1 ⇌ C=CC1CCN(NC(C)=O)C(=O)C1 + [H][H]: reverse of the hydrogenation of the C=C bond, 1.308
CC(=O)ON1CCC(C(C)Br)CC1=O ⇌ C=CC1CCN(OC(C)=O)C(=O)C1 + Br: reverse of the addition of hydrogen bromide to the C=C bond, 0.805